# Electron affinities of radicals (computed, gas phase, 298.15 K, machine-learned potential, ±3 kJ/mol)

radical: anion, electron affinity (kJ/mol)
- O=[N+]([O-])C[N]S(=O)(=O)c1cccc(F)c1: O=[N+]([O-])C[N-]S(=O)(=O)c1cccc(F)c1, 399
- O=[N+]([O-])C[N]S(=O)(=O)c1cccc([N+](=O)[O-])c1: O=[N+]([O-])C[N-]S(=O)(=O)c1cccc([N+](=O)[O-])c1, 423